## Conformers, computed (gas phase, atoms numbered as in the SMILES, hydrogens last, from a machine-learned potential, ±0.004 eV)

### COc1ccc(/C=C/C=C/C=C/CC#N)cc1

| conformer | shape | ΔE (eV) |
| --- | --- | --- |
| 1 | C1-O2-C3-C4 -1°; C5-C6-C7-C8 177°; C7-C8-C9-C10 -180°; C9-C10-C11-C12 -180°; C11-C12-C13-C14 1° | 0.000 |
| 2 | C1-O2-C3-C4 0°; C5-C6-C7-C8 7°; C7-C8-C9-C10 -179°; C9-C10-C11-C12 -180°; C11-C12-C13-C14 -1° | 0.011 |
| 3 | C1-O2-C3-C4 -180°; C5-C6-C7-C8 5°; C7-C8-C9-C10 -179°; C9-C10-C11-C12 -180°; C11-C12-C13-C14 -124° | 0.032 |
| 4 | C1-O2-C3-C4 180°; C5-C6-C7-C8 175°; C7-C8-C9-C10 180°; C9-C10-C11-C12 180°; C11-C12-C13-C14 -123° | 0.040 |
| 5 | C1-O2-C3-C4 -179°; C5-C6-C7-C8 2°; C7-C8-C9-C10 -179°; C9-C10-C11-C12 28°; C11-C12-C13-C14 0° | 0.139 |

### COc1ccc(/C=C/C=C/C=C\CC#N)cc1

| conformer | shape | ΔE (eV) |
| --- | --- | --- |
| 1 | C1-O2-C3-C4 0°; C5-C6-C7-C8 176°; C7-C8-C9-C10 179°; C9-C10-C11-C12 179°; C11-C12-C13-C14 127° | 0.000 |
| 2 | C1-O2-C3-C4 1°; C5-C6-C7-C8 -178°; C7-C8-C9-C10 -179°; C9-C10-C11-C12 180°; C11-C12-C13-C14 122° | 0.000 |
| 3 | C1-O2-C3-C4 -179°; C5-C6-C7-C8 -178°; C7-C8-C9-C10 -180°; C9-C10-C11-C12 179°; C11-C12-C13-C14 123° | 0.008 |
| 4 | C1-O2-C3-C4 2°; C5-C6-C7-C8 -4°; C7-C8-C9-C10 180°; C9-C10-C11-C12 179°; C11-C12-C13-C14 126° | 0.008 |
| 5 | C1-O2-C3-C4 -1°; C5-C6-C7-C8 7°; C7-C8-C9-C10 180°; C9-C10-C11-C12 -180°; C11-C12-C13-C14 -84° | 0.021 |

### COc1ccc(/C=C/C=C\C=C/CC#N)cc1

| conformer | shape | ΔE (eV) |
| --- | --- | --- |
| 1 | C1-O2-C3-C4 179°; C5-C6-C7-C8 0°; C7-C8-C9-C10 179°; C9-C10-C11-C12 179°; C11-C12-C13-C14 125° | 0.000 |
| 2 | C1-O2-C3-C4 -1°; C5-C6-C7-C8 2°; C7-C8-C9-C10 -180°; C9-C10-C11-C12 179°; C11-C12-C13-C14 128° | 0.008 |
| 3 | C1-O2-C3-C4 0°; C5-C6-C7-C8 -174°; C7-C8-C9-C10 -174°; C9-C10-C11-C12 53°; C11-C12-C13-C14 135° | 0.054 |
| 4 | C1-O2-C3-C4 0°; C5-C6-C7-C8 -9°; C7-C8-C9-C10 172°; C9-C10-C11-C12 -52°; C11-C12-C13-C14 -135° | 0.062 |

### COc1ccc(/C=C/C=C\C=C\CC#N)cc1

| conformer | shape | ΔE (eV) |
| --- | --- | --- |
| 1 | C1-O2-C3-C4 0°; C5-C6-C7-C8 2°; C7-C8-C9-C10 179°; C9-C10-C11-C12 -180°; C11-C12-C13-C14 0° | 0.000 |
| 2 | C1-O2-C3-C4 1°; C5-C6-C7-C8 -177°; C7-C8-C9-C10 -179°; C9-C10-C11-C12 179°; C11-C12-C13-C14 121° | 0.045 |
| 3 | C1-O2-C3-C4 -179°; C5-C6-C7-C8 6°; C7-C8-C9-C10 -179°; C9-C10-C11-C12 179°; C11-C12-C13-C14 119° | 0.046 |
| 4 | C1-O2-C3-C4 0°; C5-C6-C7-C8 0°; C7-C8-C9-C10 179°; C9-C10-C11-C12 -179°; C11-C12-C13-C14 -122° | 0.053 |
| 5 | C1-O2-C3-C4 0°; C5-C6-C7-C8 176°; C7-C8-C9-C10 -175°; C9-C10-C11-C12 44°; C11-C12-C13-C14 119° | 0.145 |

### C=COC(=O)c1cccc([C@@H](C)c2nnncc2S(N)(=O)=O)c1

| conformer | shape | ΔE (eV) |
| --- | --- | --- |
| 1 | C1-C2-O3-C4 180°; C2-O3-C4-O5 0°; O3-C4-C6-C7 1°; C9-C10-C11-C12 103°; C10-C11-C13-N14 -114° | 0.000 |
| 2 | C1-C2-O3-C4 175°; C2-O3-C4-O5 -1°; O3-C4-C6-C7 177°; C9-C10-C11-C12 127°; C10-C11-C13-N14 -72° | 0.076 |
| 3 | C1-C2-O3-C4 179°; C2-O3-C4-O5 0°; O3-C4-C6-C7 -180°; C9-C10-C11-C12 132°; C10-C11-C13-N14 -69° | 0.080 |
| 4 | C1-C2-O3-C4 -178°; C2-O3-C4-O5 1°; O3-C4-C6-C7 4°; C9-C10-C11-C12 148°; C10-C11-C13-N14 -63° | 0.097 |
| 5 | C1-C2-O3-C4 -178°; C2-O3-C4-O5 1°; O3-C4-C6-C7 3°; C9-C10-C11-C12 126°; C10-C11-C13-N14 -73° | 0.099 |

### NCCCOO

| conformer | shape | ΔE (eV) |
| --- | --- | --- |
| 1 | H7-N1-C2-C3 177°; N1-C2-C3-C4 71°; C2-C3-C4-O5 -68°; C3-C4-O5-O6 85°; C4-O5-O6-H15 -81°; hydrogen bond O6-H···N1 1.80 Å | 0.000 |
| 2 | H7-N1-C2-C3 -176°; N1-C2-C3-C4 -52°; C2-C3-C4-O5 -40°; C3-C4-O5-O6 102°; C4-O5-O6-H15 -59°; hydrogen bond O6-H···N1 1.87 Å | 0.136 |
| 3 | H7-N1-C2-C3 164°; N1-C2-C3-C4 55°; C2-C3-C4-O5 49°; C3-C4-O5-O6 63°; C4-O5-O6-H15 116° | 0.167 |
| 4 | H7-N1-C2-C3 -70°; N1-C2-C3-C4 -62°; C2-C3-C4-O5 -67°; C3-C4-O5-O6 -179°; C4-O5-O6-H15 -106° | 0.183 |
| 5 | H7-N1-C2-C3 165°; N1-C2-C3-C4 55°; C2-C3-C4-O5 58°; C3-C4-O5-O6 -174°; C4-O5-O6-H15 -112° | 0.184 |